# Calculated enthalpies of isomers (isolated molecules, 298.15 K, ±0.2 kcal/mol)

## C11H13F3N4S2

{"isomer": "CC[C@H](CSC)[C@@H](c1ncnc2nnsc12)C(F)(F)F", "enthalpy_above_the_lowest_of_these_kcal_per_mol": 0.0}
{"isomer": "CC[C@H](CSC)[C@H](c1ncnc2nnsc12)C(F)(F)F", "enthalpy_above_the_lowest_of_these_kcal_per_mol": 1.1}

## C8H15Cl

{"isomer": "CC[C@H]1CCC[C@@H](Cl)C1", "enthalpy_above_the_lowest_of_these_kcal_per_mol": 0.0}
{"isomer": "CC[C@H]1CCC[C@H](Cl)C1", "enthalpy_above_the_lowest_of_these_kcal_per_mol": 0.4}

## C7H13N3O2

{"isomer": "O/N=C/[C@H]1CCN[C@@H](/C=N/O)C1", "enthalpy_above_the_lowest_of_these_kcal_per_mol": 0.0}
{"isomer": "O/N=C/[C@H]1CCN[C@H](/C=N/O)C1", "enthalpy_above_the_lowest_of_these_kcal_per_mol": 1.3}
{"isomer": "O/N=C\\[C@H]1CCN[C@H](/C=N/O)C1", "enthalpy_above_the_lowest_of_these_kcal_per_mol": 2.0}
{"isomer": "O/N=C\\[C@H]1CCN[C@H](/C=N\\O)C1", "enthalpy_above_the_lowest_of_these_kcal_per_mol": 3.3}

## C7H9ClO2

{"isomer": "C=C(C)[C@H](O)/C=C/C(=O)Cl", "enthalpy_above_the_lowest_of_these_kcal_per_mol": 0.0}
{"isomer": "C=C(C)[C@H](O)/C=C\\C(=O)Cl", "enthalpy_above_the_lowest_of_these_kcal_per_mol": 2.2}

## C9H11NO

{"isomer": "N[C@H]1C[C@@H]1Oc1ccccc1", "enthalpy_above_the_lowest_of_these_kcal_per_mol": 0.0}
{"isomer": "N[C@H]1C[C@H]1Oc1ccccc1", "enthalpy_above_the_lowest_of_these_kcal_per_mol": 1.6}

## C9H13NO3S2

{"isomer": "C#C[C@]12C[C@H](S(N)(=O)=O)[C@@]1(CCO)CS2", "enthalpy_above_the_lowest_of_these_kcal_per_mol": 0.0}
{"isomer": "C#C[C@]12C[C@@H](S(N)(=O)=O)[C@@]1(CCO)CS2", "enthalpy_above_the_lowest_of_these_kcal_per_mol": 0.6}
{"isomer": "C#C[C@]12C[C@@H](S(N)(=O)=O)[C@]1(CCO)CS2", "enthalpy_above_the_lowest_of_these_kcal_per_mol": 50.5}

## C13H14N6O4

{"isomer": "CC(=O)N[C@H]1c2cncnc2N(C(=O)Oc2cnno2)C[C@@H]1C", "enthalpy_above_the_lowest_of_these_kcal_per_mol": 0.0}
{"isomer": "CC(=O)N[C@H]1c2cncnc2N(C(=O)Oc2cnno2)C[C@H]1C", "enthalpy_above_the_lowest_of_these_kcal_per_mol": 0.8}

## C10H7N3O3

{"isomer": "N#C/C=N\\C(=O)Cc1ccc([N+](=O)[O-])cc1", "enthalpy_above_the_lowest_of_these_kcal_per_mol": 0.0}
{"isomer": "N#C/C=N/C(=O)Cc1ccc([N+](=O)[O-])cc1", "enthalpy_above_the_lowest_of_these_kcal_per_mol": 0.1}